Electron affinities of radicals, calculated (isolated molecules, 298.15 K, from a machine-learned potential, ±0.02 eV)

radical: anion, electron affinity (eV)
[NH]c1ccc2nc(Br)[nH]c2c1: [NH-]c1ccc2nc(Br)[nH]c2c1, 1.805
C[C](C#N)CC[N+](=O)[O-]: C[C-](C#N)CC[N+](=O)[O-], 1.809
COC(=O)CC(=O)N(C)[CH]C(=O)O: COC(=O)CC(=O)N(C)[CH-]C(=O)O, 2.405
[CH2]C(=O)N=CC(F)F: [CH2-]C(=O)N=CC(F)F, 2.521
NC(=O)c1ccc([S])s1: NC(=O)c1ccc([S-])s1, 2.754
Nc1ccc2c(c1)[N]C(Br)=N2: Nc1ccc2nc(Br)[n-]c2c1, 2.990
N#C[CH]C(=O)Nc1cccc(Cl)c1: N#C[CH-]C(=O)Nc1cccc(Cl)c1, 3.119
COC(=O)[CH]C(=O)N(C)CC(=O)O: COC(=O)[CH-]C(=O)N(C)CC(=O)O, 3.175
[NH]C(=O)c1ccc(S)s1: [NH-]C(=O)c1ccc(S)s1, 3.322
N#CCC(=O)[N]c1cccc(Cl)c1: N#CCC(=O)[N-]c1cccc(Cl)c1, 3.455
CCC(O)(C#N)CB([O])O: CCC(O)(C#N)CB([O-])O, 4.132